Electron affinities of radicals (calculated, gas phase, 298.15 K, ±0.5 kcal/mol)

radical: anion | electron affinity (kcal/mol)
Cc1nc(C[O])co1: Cc1nc(C[O-])co1 | 48.1